Calculated proton affinities (isolated molecules, 298.15 K, ±2 kJ/mol)

CC(C)(C)CC(=O)OCc1ccccc1:

| ion formed | atom | proton affinity (kJ/mol) |
| --- | --- | --- |
| CC(C)(C)CC(=[OH+])OCc1ccccc1 | O | 862.7 |
| CC(C)(C)CC(=O)[OH+]Cc1ccccc1 | O | 796.8 |

CS(=O)(=O)CNC(=O)OC[N+](=O)[O-]:

| ion formed | atom | proton affinity (kJ/mol) |
| --- | --- | --- |
| CS(=O)(=O)CNC(=[OH+])OC[N+](=O)[O-] | O | 823.4 |
| CS(=O)(=[OH+])CNC(=O)OC[N+](=O)[O-] | O | 822.4 |